Deprotonation enthalpy by substituent, computed (gas phase, 298.15 K, ±0.5 kcal/mol)

substituent	molecule	product	deprotonation enthalpy (kcal/mol)
nitro	CNC(=O)NC[N+](=O)[O-]	CNC(=O)N[CH-][N+](=O)[O-]	343.4
formyl	CNC(=O)NCC=O	CNC(=O)N[CH-]C=O	346.0
acetyl	CNC(=O)NCC(C)=O	CNC(=O)N[CH-]C(C)=O	349.5
methylsulfonyl	CNC(=O)NCS(C)(=O)=O	CNC(=O)N[CH-]S(C)(=O)=O	355.2
cyano	CNC(=O)NCC#N	CNC(=O)N[CH-]C#N	355.4
carboxy	CNC(=O)NCC(=O)O	CNC(=O)N[CH-]C(=O)O	355.8
methoxycarbonyl	CNC(=O)NCC(=O)OC	CNC(=O)N[CH-]C(=O)OC	356.5
carbamoyl	CNC(=O)NCC(N)=O	CNC(=O)N[CH-]C(N)=O	360.3